Conformers (computed, isolated molecules, atoms numbered as in the SMILES, hydrogens last, machine-learned potential, ±0.1 kcal/mol)

COC(=O)c1c(F)nc(Cl)c(F)c1/C=N\O

conformer	shape	relative energy (kcal/mol)
1	C1-O2-C3-O4 0°; O2-C3-C5-C6 49°; C11-C13-C14-N15 -127°; C14-N15-O16-H21 179°	0.00
2	C1-O2-C3-O4 2°; O2-C3-C5-C6 39°; C11-C13-C14-N15 -63°; C14-N15-O16-H21 179°	0.17
3	C1-O2-C3-O4 -5°; O2-C3-C5-C6 134°; C11-C13-C14-N15 129°; C14-N15-O16-H21 -177°	0.32
4	C1-O2-C3-O4 -2°; O2-C3-C5-C6 -28°; C11-C13-C14-N15 -59°; C14-N15-O16-H21 180°	0.89

CC(C)c1ccc(Cl)cn1

conformer	shape	relative energy (kcal/mol)
1	C1-C2-C4-C5 119°	0.00
2	C1-C2-C4-C5 -62°	0.82

Cc1ccc([C@H]2[C@@H]3[C@@H](c4ccccc4)[C@H]23)cc1

conformer	shape	relative energy (kcal/mol)
1	C4-C5-C6-C7 146°; C7-C8-C9-C10 35°	0.00
2	C4-C5-C6-C7 146°; C7-C8-C9-C10 -149°	0.01
3	C4-C5-C6-C7 42°; C7-C8-C9-C10 34°	1.94
4	C4-C5-C6-C7 148°; C7-C8-C9-C10 -55°	2.04
5	C4-C5-C6-C7 59°; C7-C8-C9-C10 154°	3.79

CC(C)c1cnccc1C=O

conformer	shape	relative energy (kcal/mol)
1	C1-C2-C4-C5 26°; C8-C9-C10-O11 175°	0.00
2	C1-C2-C4-C5 -117°; C8-C9-C10-O11 3°	1.51

COC(=O)c1cc2cccc(S)c2[nH]1

conformer	shape	relative energy (kcal/mol)
1	C1-O2-C3-O4 0°; O2-C3-C5-C6 1°; C10-C11-S12-H22 -111°	0.00
2	C1-O2-C3-O4 0°; O2-C3-C5-C6 180°; C10-C11-S12-H22 105°	0.97

O=C[C@]1(CCO)CC[C@H]2CCCC[C@@H]2C1

conformer	shape	relative energy (kcal/mol)
1	O1-C2-C3-C4 -124°; C2-C3-C4-C5 71°; C3-C4-C5-O6 -62°; C4-C5-O6-H21 79°; C2 on C3 equatorial; C4 on C3 axial; C10 on C9 equatorial; C13 on C14 equatorial; C8 on C9 equatorial; C15 on C14 equatorial	0.00
2	O1-C2-C3-C4 125°; C2-C3-C4-C5 -71°; C3-C4-C5-O6 176°; C4-C5-O6-H21 -64°; C2 on C3 equatorial; C4 on C3 axial; C10 on C9 equatorial; C13 on C14 equatorial; C8 on C9 equatorial; C15 on C14 equatorial	1.42
3	O1-C2-C3-C4 -127°; C2-C3-C4-C5 69°; C3-C4-C5-O6 -171°; C4-C5-O6-H21 -67°; C2 on C3 equatorial; C4 on C3 axial; C10 on C9 equatorial; C13 on C14 equatorial; C8 on C9 equatorial; C15 on C14 equatorial	1.54
4	O1-C2-C3-C4 -5°; C2-C3-C4-C5 164°; C3-C4-C5-O6 -74°; C4-C5-O6-H21 -62°; C2 on C3 equatorial; C4 on C3 axial; C10 on C9 equatorial; C13 on C14 equatorial; C8 on C9 equatorial; C15 on C14 equatorial	4.34
5	O1-C2-C3-C4 -134°; C2-C3-C4-C5 64°; C3-C4-C5-O6 -68°; C4-C5-O6-H21 163°	4.90